Relaxed molecules: calculated positions (nm); atoms in the order of the SMILES, hydrogens last

atom,x (nm),y (nm),z (nm)
C1,0.2396,0.1473,0.2102
C2,0.2728,0.0888,0.0953
C3,0.2180,-0.0420,0.0483
O4,0.1219,-0.0884,0.1393
C5,0.0355,-0.1858,0.0845
C6,-0.0731,-0.1278,-0.0016
C7,-0.0992,0.0026,-0.0160
Si8,-0.2349,0.0703,-0.1238
C9,-0.3561,0.1659,-0.0185
C10,-0.1603,0.1853,-0.2508
C11,-0.3224,-0.0708,-0.2094
S12,0.3527,-0.1627,0.0208
C13,0.4193,-0.1699,0.1880
H14,0.1680,0.1020,0.2771
H15,0.2838,0.2418,0.2383
H16,0.3452,0.1340,0.0286
H17,0.1747,-0.0300,-0.0514
H18,0.0935,-0.2594,0.0278
H19,-0.0090,-0.2382,0.1693
H20,-0.1329,-0.2020,-0.0540
H21,-0.0357,0.0713,0.0399
H22,-0.4345,0.2106,-0.0799
H23,-0.3062,0.2464,0.0356
H24,-0.4038,0.1010,0.0551
H25,-0.1074,0.2677,-0.2026
H26,-0.2373,0.2283,-0.3149
H27,-0.0890,0.1326,-0.3145
H28,-0.3674,-0.1395,-0.1377
H29,-0.2539,-0.1277,-0.2724
H30,-0.4022,-0.0327,-0.2734
H31,0.3407,-0.1960,0.2584
H32,0.4646,-0.0752,0.2163
H33,0.4949,-0.2480,0.1879

Bonds of each atom but hydrogen, with their lengths:
C1: C2 0.1331, H14 0.1080, H15 0.1080
C2: C1 0.1331, C3 0.1494, H16 0.1083
C3: C2 0.1494, O4 0.1402, S12 0.1829, H17 0.1094
O4: C3 0.1402, C5 0.1413
C5: O4 0.1413, C6 0.1502, H18 0.1095, H19 0.1092
C6: C5 0.1502, C7 0.1338, H20 0.1088
C7: C6 0.1338, Si8 0.1861, H21 0.1090
Si8: C7 0.1861, C9 0.1869, C10 0.1869, C11 0.1868
C9: Si8 0.1869, H22 0.1092, H23 0.1091, H24 0.1091
C10: Si8 0.1869, H25 0.1091, H26 0.1090, H27 0.1092
C11: Si8 0.1868, H28 0.1090, H29 0.1091, H30 0.1092
S12: C3 0.1829, C13 0.1801
C13: S12 0.1801, H31 0.1087, H32 0.1087, H33 0.1087

Double bonds: C1=C2, C6=C7

SMILES: C=C[C@H](OC/C=C/[Si](C)(C)C)SC

atom,x (nm),y (nm),z (nm)
F1,0.4040,0.1901,0.2440
C2,0.3663,0.0635,0.2640
F3,0.4374,-0.0119,0.1809
F4,0.3953,0.0301,0.3880
O5,0.2331,0.0474,0.2468
C6,0.1863,0.0758,0.1185
O7,0.1777,-0.0335,0.0300
C8,0.0570,0.0221,0.0835
O9,-0.0219,0.0945,-0.0014
C10,-0.1136,0.0215,-0.0744
C11,-0.2212,0.0927,-0.1260
C12,-0.3166,0.0262,-0.2016
C13,-0.3052,-0.1106,-0.2251
C14,-0.1969,-0.1802,-0.1732
C15,-0.0996,-0.1147,-0.0980
H16,0.2231,0.1683,0.0765
H17,0.0043,-0.0437,0.1515
H18,-0.2287,0.1985,-0.1057
H19,-0.4005,0.0812,-0.2417
H20,-0.3798,-0.1622,-0.2837
H21,-0.1865,-0.2861,-0.1918
H22,-0.0137,-0.1687,-0.0610

Bonds of each atom but hydrogen, with their lengths:
F1: C2 0.1336
C2: F1 0.1336, F3 0.1328, F4 0.1317, O5 0.1353
F3: C2 0.1328
F4: C2 0.1317
O5: C2 0.1353, C6 0.1395
C6: O5 0.1395, O7 0.1409, C8 0.1443, H16 0.1080
O7: C6 0.1409, C8 0.1433
C8: C6 0.1443, O7 0.1433, O9 0.1367, H17 0.1083
O9: C8 0.1367, C10 0.1381
C10: O9 0.1381, C11 0.1390, C15 0.1389
C11: C10 0.1390, C12 0.1387, H18 0.1080
C12: C11 0.1387, C13 0.1393, H19 0.1080
C13: C12 0.1393, C14 0.1388, H20 0.1080
C14: C13 0.1388, C15 0.1393, H21 0.1080
C15: C10 0.1389, C14 0.1393, H22 0.1080

Aromatic bonds: C10:C11, C10:C15, C11:C12, C12:C13, C13:C14, C14:C15

SMILES: FC(F)(F)O[C@H]1O[C@@H]1Oc1ccccc1

atom,x (nm),y (nm),z (nm)
C1,0.0699,0.0674,0.3145
C2,0.0779,0.0764,0.1628
C3,0.0602,-0.0603,0.0977
C4,0.0830,-0.0636,-0.0524
O5,0.2195,-0.0340,-0.0759
C6,-0.0039,0.0332,-0.1312
O7,0.0312,0.0148,-0.2673
C8,-0.1512,0.0094,-0.1106
C9,-0.2241,-0.0889,-0.1903
O10,-0.2336,0.0515,-0.2198
H11,0.1475,0.0016,0.3534
H12,0.0825,0.1652,0.3609
H13,-0.0265,0.0274,0.3463
H14,0.1741,0.1178,0.1325
H15,0.0012,0.1454,0.1268
H16,-0.0395,-0.0995,0.1195
H17,0.1314,-0.1303,0.1420
H18,0.0601,-0.1642,-0.0896
H19,0.2300,-0.0244,-0.1710
H20,0.0200,0.1355,-0.1006
H21,-0.0344,0.0623,-0.3194
H22,-0.1905,0.0364,-0.0132
H23,-0.3149,-0.1325,-0.1509
H24,-0.1701,-0.1465,-0.2641

Bonds of each atom but hydrogen, with their lengths:
C1: C2 0.1522, H11 0.1089, H12 0.1090, H13 0.1091
C2: C1 0.1522, C3 0.1524, H14 0.1090, H15 0.1093
C3: C2 0.1524, C4 0.1519, H16 0.1093, H17 0.1092
C4: C3 0.1519, O5 0.1416, C6 0.1521, H18 0.1097
O5: C4 0.1416, H19 0.0962
C6: C4 0.1521, O7 0.1418, C8 0.1506, H20 0.1094
O7: C6 0.1418, H21 0.0963
C8: C6 0.1506, C9 0.1460, O10 0.1431, H22 0.1084
C9: C8 0.1460, O10 0.1438, H23 0.1082, H24 0.1081
O10: C8 0.1431, C9 0.1438

SMILES: CCC[C@H](O)[C@@H](O)[C@@H]1CO1

atom,x (nm),y (nm),z (nm)
C1,-0.0215,0.3496,-0.1619
O2,-0.0533,0.2355,-0.0813
C3,0.0339,0.1344,-0.0921
O4,0.1313,0.1378,-0.1632
C5,-0.0030,0.0181,-0.0071
C6,-0.1165,0.0180,0.0735
C7,-0.1469,-0.0935,0.1514
C8,-0.0641,-0.2046,0.1491
C9,0.0498,-0.2045,0.0682
C10,0.1394,-0.3222,0.0646
O11,0.1217,-0.4230,0.1290
C12,0.0802,-0.0936,-0.0096
H13,-0.0192,0.3220,-0.2670
H14,0.0754,0.3898,-0.1335
H15,-0.1002,0.4215,-0.1426
H16,-0.1806,0.1048,0.0751
H17,-0.2351,-0.0929,0.2138
H18,-0.0855,-0.2923,0.2086
H19,0.2263,-0.3125,-0.0028
H20,0.1682,-0.0921,-0.0725

Bonds of each atom but hydrogen, with their lengths:
C1: O2 0.1433, H13 0.1087, H14 0.1087, H15 0.1083
O2: C1 0.1433, C3 0.1339
C3: O2 0.1339, O4 0.1206, C5 0.1487
O4: C3 0.1206
C5: C3 0.1487, C6 0.1392, C12 0.1393
C6: C5 0.1392, C7 0.1394, H16 0.1079
C7: C6 0.1394, C8 0.1386, H17 0.1080
C8: C7 0.1386, C9 0.1397, H18 0.1081
C9: C8 0.1397, C10 0.1480, C12 0.1388
C10: C9 0.1480, O11 0.1209, H19 0.1104
O11: C10 0.1209
C12: C5 0.1393, C9 0.1388, H20 0.1082

Double bonds: C3=O4, C10=O11
Aromatic bonds: C5:C6, C5:C12, C6:C7, C7:C8, C8:C9, C9:C12

SMILES: COC(=O)c1cccc(C=O)c1